Relaxed molecules, computed positions (Å). Atoms in the order of the SMILES, hydrogens last

atom	x (Å)	y (Å)	z (Å)
C1	-2.384	-1.287	-1.140
C2	-1.840	-0.147	-0.328
O3	-2.220	0.992	-0.449
C4	-0.752	-0.505	0.698
C5	-0.420	0.651	1.638
C6	0.683	1.434	0.915
C7	1.535	0.343	0.275
C8	2.426	0.790	-0.874
O9	2.806	1.922	-0.976
O10	2.795	-0.165	-1.734
C11	0.548	-0.764	-0.052
O12	0.766	-1.696	-0.798
H13	-1.570	-1.877	-1.557
H14	-2.956	-1.945	-0.485
H15	-3.029	-0.904	-1.925
H16	-1.055	-1.431	1.190
H17	-1.292	1.265	1.841
H18	-0.042	0.255	2.581
H19	0.250	2.058	0.134
H20	1.259	2.074	1.575
H21	2.209	-0.093	1.024
H22	2.283	-0.973	-1.554

Bonds of each atom but hydrogen, with their lengths:
C1: C2 1.502, H13 1.088, H14 1.090, H15 1.086
C2: C1 1.502, O3 1.207, C4 1.538
O3: C2 1.207
C4: C2 1.538, C5 1.526, C11 1.523, H16 1.091
C5: C4 1.526, C6 1.534, H17 1.086, H18 1.090
C6: C5 1.534, C7 1.525, H19 1.089, H20 1.085
C7: C6 1.525, C8 1.521, C11 1.519, H21 1.098
C8: C7 1.521, O9 1.198, O10 1.337
O9: C8 1.198
O10: C8 1.337, H22 0.973
C11: C4 1.523, C7 1.519, O12 1.214
O12: C11 1.214

Double bonds: C2=O3, C8=O9, C11=O12

SMILES: CC(=O)[C@@H]1CC[C@H](C(=O)O)C1=O

---

atom	x (Å)	y (Å)	z (Å)
C1	3.903	-1.269	-0.141
C2	2.789	-1.254	-0.873
C3	2.184	-0.017	-1.464
C4	0.799	0.232	-0.954
C5	0.351	0.243	0.385
C6	-0.995	0.525	0.306
C7	-1.996	0.714	1.398
C8	-3.419	0.407	1.016
O9	-3.882	0.462	-0.095
O10	-4.160	0.102	2.094
N11	-1.273	0.671	-1.008
N12	-0.199	0.482	-1.796
H13	4.450	-0.358	0.061
H14	4.298	-2.188	0.264
H15	2.257	-2.181	-1.056
H16	2.825	0.839	-1.240
H17	2.122	-0.104	-2.550
H18	0.928	0.063	1.275
H19	-2.003	1.754	1.737
H20	-1.724	0.114	2.263
H21	-5.063	-0.029	1.780
H22	-2.187	0.796	-1.405

Bonds of each atom but hydrogen, with their lengths:
C1: C2 1.333, H13 1.082, H14 1.079
C2: C1 1.333, C3 1.498, H15 1.084
C3: C2 1.498, C4 1.497, H16 1.093, H17 1.091
C4: C3 1.497, C5 1.412, N12 1.329
C5: C4 1.412, C6 1.377, H18 1.076
C6: C5 1.377, C7 1.493, N11 1.351
C7: C6 1.493, C8 1.505, H19 1.094, H20 1.087
C8: C7 1.505, O9 1.205, O10 1.343
O9: C8 1.205
O10: C8 1.343, H21 0.965
N11: C6 1.351, N12 1.345, H22 1.004
N12: C4 1.329, N11 1.345

Double bonds: C1=C2, C8=O9
Aromatic bonds: C4:C5, C4:N12, C5:C6, C6:N11, N11:N12

SMILES: C=CCc1cc(CC(=O)O)[nH]n1

---

atom	x (Å)	y (Å)	z (Å)
C1	0.551	-2.914	-0.842
C2	0.512	-1.792	-1.281
C3	0.476	-0.414	-1.770
C4	1.079	0.572	-0.770
C5	0.330	0.562	0.547
N6	1.126	1.427	1.488
O7	0.510	2.364	1.926
O8	-0.971	0.975	0.341
C9	-1.865	0.604	1.379
H10	0.582	-3.909	-0.473
H11	-0.558	-0.135	-1.972
H12	1.020	-0.354	-2.712
H13	2.124	0.332	-0.580
H14	1.029	1.581	-1.183
H15	0.379	-0.433	1.007
H16	-2.855	0.915	1.061
H17	-1.853	-0.479	1.521
H18	-1.615	1.100	2.317

Bonds of each atom but hydrogen, with their lengths:
C1: C2 1.205, H10 1.062
C2: C1 1.205, C3 1.463
C3: C2 1.463, C4 1.528, H11 1.090, H12 1.089
C4: C3 1.528, C5 1.515, H13 1.089, H14 1.091
C5: C4 1.515, N6 1.506, O8 1.380, H15 1.097
N6: C5 1.506, O7 1.204
O7: N6 1.204
O8: C5 1.380, C9 1.419
C9: O8 1.419, H16 1.085, H17 1.092, H18 1.090

Double bond: N6=O7
Triple bond: C1#C2

SMILES: C#CCC[C@@H](N=O)OC

---

atom	x (Å)	y (Å)	z (Å)
S1	4.316	-0.994	-1.435
C2	3.154	-1.186	-0.149
C3	1.903	-0.700	-0.102
C4	1.036	-0.929	1.032
C5	-0.231	-0.482	1.175
C6	-0.967	0.311	0.214
C7	-2.218	0.744	0.429
C8	-2.965	1.573	-0.548
Cl9	-4.427	0.706	-1.137
H10	3.537	-0.263	-2.240
H11	3.544	-1.772	0.675
H12	1.533	-0.117	-0.936
H13	1.459	-1.517	1.839
H14	-0.757	-0.731	2.088
H15	-0.485	0.571	-0.722
H16	-2.732	0.488	1.348
H17	-2.364	1.805	-1.422
H18	-3.335	2.494	-0.106

Bonds of each atom but hydrogen, with their lengths:
S1: C2 1.744, H10 1.338
C2: S1 1.744, C3 1.343, H11 1.084
C3: C2 1.343, C4 1.446, H12 1.083
C4: C3 1.446, C5 1.351, H13 1.084
C5: C4 1.351, C6 1.447, H14 1.083
C6: C5 1.447, C7 1.341, H15 1.084
C7: C6 1.341, C8 1.483, H16 1.084
C8: C7 1.483, Cl9 1.799, H17 1.086, H18 1.087
Cl9: C8 1.799

Double bonds: C2=C3, C4=C5, C6=C7

SMILES: S/C=C/C=C\C=C\CCl

---

atom	x (Å)	y (Å)	z (Å)
C1	-0.494	1.589	-2.827
C2	-0.708	0.197	-2.248
C3	-0.040	-0.852	-3.129
C4	-0.192	0.109	-0.816
C5	-0.472	-1.240	-0.146
O6	-0.772	-0.971	1.237
C7	-0.632	0.387	1.486
O8	0.731	0.693	1.894
S9	1.148	0.412	3.397
C10	1.516	-1.307	3.383
O11	2.352	1.137	3.592
O12	0.016	0.629	4.236
C13	-0.842	1.085	0.165
H14	-1.016	2.352	-2.250
H15	-0.856	1.640	-3.853
H16	0.569	1.840	-2.833
H17	-1.785	-0.007	-2.219
H18	-0.205	-1.864	-2.758
H19	-0.423	-0.804	-4.148
H20	1.038	-0.681	-3.169
H21	0.887	0.290	-0.821
H22	-1.347	-1.728	-0.579
H23	0.373	-1.924	-0.196
H24	-1.290	0.666	2.302
H25	2.331	-1.473	2.685
H26	1.819	-1.567	4.394
H27	0.624	-1.847	3.086
H28	-1.916	1.156	-0.022
H29	-0.410	2.082	0.156

Bonds of each atom but hydrogen, with their lengths:
C1: C2 1.523, H14 1.090, H15 1.089, H16 1.092
C2: C1 1.523, C3 1.524, C4 1.525, H17 1.097
C3: C2 1.524, H18 1.090, H19 1.090, H20 1.092
C4: C2 1.525, C5 1.532, C13 1.529, H21 1.094
C5: C4 1.532, O6 1.441, H22 1.091, H23 1.088
O6: C5 1.441, C7 1.388
C7: O6 1.388, O8 1.455, C13 1.509, H24 1.085
O8: C7 1.455, S9 1.585
S9: O8 1.585, C10 1.758, O11 1.419, O12 1.426
C10: S9 1.758, H25 1.086, H26 1.087, H27 1.084
O11: S9 1.419
O12: S9 1.426
C13: C4 1.529, C7 1.509, H28 1.092, H29 1.087

Double bonds: S9=O11, S9=O12

SMILES: CC(C)[C@@H]1CO[C@@H](OS(C)(=O)=O)C1

---

atom	x (Å)	y (Å)	z (Å)
C1	-2.828	0.505	1.656
C2	-1.970	1.515	1.513
O3	-0.641	1.463	1.249
C4	-0.024	0.174	1.246
C5	-0.270	-0.572	-0.033
C6	-0.737	-0.011	-1.146
C7	-0.937	-0.759	-2.404
C8	0.203	-1.216	-3.210
O9	-0.548	-2.131	-2.409
C10	1.437	0.423	1.529
C11	2.357	0.877	0.435
C12	2.506	-0.501	1.018
H13	-3.854	0.739	1.887
H14	-2.555	-0.532	1.534
H15	-2.286	2.545	1.607
H16	-0.443	-0.403	2.077
H17	-0.041	-1.631	-0.034
H18	-1.002	1.040	-1.156
H19	-1.866	-0.566	-2.930
H20	1.202	-1.010	-2.845
H21	0.091	-1.345	-4.278
H22	1.607	0.856	2.504
H23	1.940	0.949	-0.559
H24	3.099	1.620	0.681
H25	2.210	-1.337	0.403
H26	3.346	-0.692	1.668

Bonds of each atom but hydrogen, with their lengths:
C1: C2 1.333, H13 1.077, H14 1.079
C2: C1 1.333, O3 1.356, H15 1.081
O3: C2 1.356, C4 1.429
C4: O3 1.429, C5 1.501, C10 1.509, H16 1.095
C5: C4 1.501, C6 1.331, H17 1.083
C6: C5 1.331, C7 1.477, H18 1.084
C7: C6 1.477, C8 1.469, O9 1.426, H19 1.085
C8: C7 1.469, O9 1.429, H20 1.083, H21 1.082
O9: C7 1.426, C8 1.429
C10: C4 1.509, C11 1.500, C12 1.503, H22 1.080
C11: C10 1.500, C12 1.504, H23 1.080, H24 1.078
C12: C10 1.503, C11 1.504, H25 1.079, H26 1.079

Double bonds: C1=C2, C5=C6

SMILES: C=CO[C@@H](/C=C/[C@H]1CO1)C1CC1

---

atom	x (Å)	y (Å)	z (Å)
C1	-3.611	-1.599	0.186
C2	-2.632	-0.591	0.582
C3	-1.825	0.242	0.913
C4	-0.833	1.244	1.301
N5	0.352	0.610	1.882
C6	1.396	0.531	1.158
P7	1.650	1.133	-0.569
C8	0.702	-0.152	-1.483
C9	3.351	0.478	-0.789
H10	-4.603	-1.159	0.108
H11	-3.353	-2.031	-0.779
H12	-3.652	-2.403	0.918
H13	-0.585	1.870	0.435
H14	-1.261	1.893	2.065
H15	2.267	0.072	1.631
H16	0.916	-0.044	-2.545
H17	0.969	-1.159	-1.162
H18	-0.366	-0.007	-1.328
H19	3.422	-0.580	-0.532
H20	4.044	1.044	-0.166
H21	3.650	0.610	-1.827

Bonds of each atom but hydrogen, with their lengths:
C1: C2 1.460, H10 1.088, H11 1.088, H12 1.088
C2: C1 1.460, C3 1.206
C3: C2 1.206, C4 1.462
C4: C3 1.462, N5 1.464, H13 1.097, H14 1.090
N5: C4 1.464, C6 1.273
C6: N5 1.273, P7 1.846, H15 1.092
P7: C6 1.846, C8 1.840, C9 1.836
C8: P7 1.840, H16 1.089, H17 1.090, H18 1.089
C9: P7 1.836, H19 1.091, H20 1.090, H21 1.088

Double bond: N5=C6
Triple bond: C2#C3

SMILES: CC#CC/N=C\P(C)C

---

atom	x (Å)	y (Å)	z (Å)
C1	-2.683	1.442	-0.920
C2	-2.778	0.560	0.316
N3	-1.534	-0.131	0.600
C4	-0.523	0.502	1.235
O5	-0.605	1.630	1.694
C6	0.755	-0.315	1.362
P7	1.313	-0.985	-0.225
C8	2.884	-1.780	0.128
C9	1.705	0.453	-1.228
O10	0.304	-1.886	-0.833
H11	-2.428	0.848	-1.796
H12	-3.634	1.940	-1.108
H13	-1.920	2.203	-0.775
H14	-3.553	-0.195	0.194
H15	-3.024	1.161	1.188
H16	-1.298	-0.968	0.080
H17	0.579	-1.171	2.016
H18	1.515	0.322	1.812
H19	3.582	-1.089	0.599
H20	3.310	-2.148	-0.804
H21	2.710	-2.628	0.789
H22	2.093	0.118	-2.188
H23	2.439	1.091	-0.738
H24	0.791	1.021	-1.396

Bonds of each atom but hydrogen, with their lengths:
C1: C2 1.521, H11 1.089, H12 1.090, H13 1.087
C2: C1 1.521, N3 1.451, H14 1.089, H15 1.087
N3: C2 1.451, C4 1.351, H16 1.013
C4: N3 1.351, O5 1.221, C6 1.522
O5: C4 1.221
C6: C4 1.522, P7 1.811, H17 1.092, H18 1.089
P7: C6 1.811, C8 1.796, C9 1.797, O10 1.483
C8: P7 1.796, H19 1.089, H20 1.089, H21 1.089
C9: P7 1.797, H22 1.088, H23 1.089, H24 1.089
O10: P7 1.483

Double bonds: C4=O5, P7=O10

SMILES: CCNC(=O)CP(C)(C)=O